**Calculated dissociation curves (isolated molecules, molecules kept rigid in the shapes that they have in contact, zero with the same shapes far apart, ±0.1 kcal/mol)**

phenol, Oc1ccccc1 and acrolein, C=CC=O, H···O

distance (Å): interaction energy (kcal/mol)
1.47: -3.2
1.67: -7.6
1.87: -8.6
2.07: -8.1
2.27: -7.1
2.57: -5.5
2.87: -4.2
3.37: -2.6
3.87: -1.7
4.87: -0.8
5.87: -0.4
7.87: -0.1

urea, NC(N)=O and acetamide, CC(N)=O, H···O

1.64: -8.4
1.84: -12.4
2.04: -13.4
2.24: -12.8
2.44: -11.6
2.74: -9.4
3.04: -7.4
3.54: -4.9
4.04: -3.2
5.04: -1.6
6.04: -0.9
8.04: -0.4